A distorted molecule, calculated positions (Å), displacements from the relaxed shape (Å), forces (eV/Å, ±0.009) and work on the way back, half of force times distance (eV). Atoms in the order of the SMILES, hydrogens last

C#C[C@H]1C[C@@H]1/C=C/[C@H]1CO1

Positions:
C1 0.592 3.496 -2.470
C2 0.645 2.280 -2.198
C3 0.715 0.933 -1.726
C4 1.999 0.351 -1.340
C5 0.984 0.627 -0.243
C6 0.211 -0.465 0.368
C7 -0.270 -0.638 1.666
C8 -1.050 -1.602 2.129
C9 -2.449 -2.008 1.617
O10 -1.262 -2.725 1.330
H11 0.582 4.507 -2.794
H12 0.033 0.307 -2.273
H13 2.844 0.974 -1.292
H14 2.180 -0.682 -1.503
H15 1.073 1.456 0.370
H16 0.008 -1.337 -0.301
H17 -0.218 0.395 2.201
H18 -0.819 -1.879 3.142
H19 -3.102 -2.553 2.391
H20 -2.831 -1.446 0.945

Displacements:
C1 -0.013 0.036 0.020
C2 0.000 -0.022 -0.043
C3 0.013 0.004 0.010
C4 -0.011 0.002 -0.076
C5 0.058 0.004 0.018
C6 0.021 0.036 0.035
C7 0.020 -0.129 0.088
C8 -0.004 0.045 -0.017
C9 -0.051 -0.029 -0.061
O10 0.006 0.036 0.044
H11 0.015 0.029 -0.006
H12 -0.003 0.051 -0.017
H13 -0.021 -0.033 -0.021
H14 -0.029 0.000 0.010
H15 0.010 -0.035 0.003
H16 -0.024 0.041 -0.016
H17 -0.082 0.053 -0.032
H18 -0.023 0.044 -0.022
H19 -0.011 -0.074 0.050
H20 -0.005 -0.071 0.057

Forces:
C1 0.201 -3.452 0.617
C2 -0.027 3.992 -0.348
C3 -0.718 0.168 -0.513
C4 -0.062 -0.348 1.448
C5 -1.135 -1.253 -0.842
C6 -0.931 -2.535 0.814
C7 4.269 9.101 -4.687
C8 -4.060 -4.823 2.524
C9 3.022 -3.920 7.000
O10 -0.198 -0.906 -1.239
H11 -0.041 0.002 0.009
H12 -0.199 -0.458 0.216
H13 0.890 0.621 -0.245
H14 0.115 -0.627 -0.382
H15 0.591 1.606 0.844
H16 0.341 0.633 0.417
H17 0.063 -2.148 -0.098
H18 -0.368 -0.139 0.618
H19 0.811 1.077 -1.452
H20 -2.565 3.412 -4.702

Work:
C1 0.057
C2 0.036
C3 0.007
C4 0.055
C5 0.043
C6 0.041
C7 0.751
C8 0.122
C9 0.234
O10 0.044
H11 0.000
H12 0.013
H13 0.017
H14 0.004
H15 0.024
H16 -0.006
H17 0.058
H18 0.006
H19 0.081
H20 0.249

Sum of the work: 1.835 eV. Energy above the relaxed shape: 1.731 eV